Bonds broken and formed (computed, isolated molecules, 298.15 K, bond dissociation enthalpies in kcal/mol, ±0.6 kcal/mol)

CC(C=O)c1ccc([N+](=O)[O-])cc1 + F → CF + O=CCc1ccc([N+](=O)[O-])cc1
Broken: C-C in CC(C=O)c1ccc([N+](=O)[O-])cc1 72.7, F-H in F 136.3
Formed: C-F in CF 110.3, C-H in O=CCc1ccc([N+](=O)[O-])cc1 82.8
ΔH = 209.0 - 193.1 = 15.9 kcal/mol